Reaction energies (calculated, gas phase, 298.15 K, ±0.6 kcal/mol)

reaction,type,ΔH (kcal/mol)
COc1[nH]nc([N+](=O)[O-])c1Cl + Cl -> COc1cc([N+](=O)[O-])n[nH]1 + ClCl,reverse of the chlorination of the aromatic ring,19.0
ClCOc1cc[nH]n1 + Cl -> COc1cc[nH]n1 + ClCl,reverse of the chlorination of a saturated carbon,29.5